Computed acidities (gas phase, 298.15 K, from a machine-learned potential, ±2 kJ/mol)

C=Cc1cc(NC(C)=O)n[nH]1

{"ion_formed": "C=Cc1cc(NC(C)=O)n[n-]1", "atom": "N", "deprotonation_enthalpy_kj_per_mol": 1429}
{"ion_formed": "C=Cc1cc([N-]C(C)=O)n[nH]1", "atom": "N", "deprotonation_enthalpy_kj_per_mol": 1471}
{"ion_formed": "C=Cc1cc(NC([CH2-])=O)n[nH]1", "atom": "C", "deprotonation_enthalpy_kj_per_mol": 1547}

C=Cc1cc(O)[nH]n1

{"ion_formed": "C=Cc1cc([O-])[nH]n1", "atom": "O", "deprotonation_enthalpy_kj_per_mol": 1407}
{"ion_formed": "C=Cc1cc(O)[n-]n1", "atom": "N", "deprotonation_enthalpy_kj_per_mol": 1439}

C=Cc1cc(OC(C)=O)[nH]n1

{"ion_formed": "C=Cc1cc(OC(C)=O)[n-]n1", "atom": "N", "deprotonation_enthalpy_kj_per_mol": 1419}
{"ion_formed": "C=Cc1cc(OC([CH2-])=O)[nH]n1", "atom": "C", "deprotonation_enthalpy_kj_per_mol": 1467}

C=Cc1cc(OC)n[nH]1

{"ion_formed": "C=Cc1cc(OC)n[n-]1", "atom": "N", "deprotonation_enthalpy_kj_per_mol": 1457}

C=Cc1cc(S(C)(=O)=O)[nH]n1

{"ion_formed": "C=Cc1cc(S(C)(=O)=O)[n-]n1", "atom": "N", "deprotonation_enthalpy_kj_per_mol": 1386}
{"ion_formed": "C=Cc1cc(S([CH2-])(=O)=O)[nH]n1", "atom": "C", "deprotonation_enthalpy_kj_per_mol": 1483}

C=Cc1cc([N+](=O)[O-])n[nH]1

{"ion_formed": "C=Cc1cc([N+](=O)[O-])n[n-]1", "atom": "N", "deprotonation_enthalpy_kj_per_mol": 1375}

CC(=O)Nc1cc(-c2ccccc2)[nH]n1

{"ion_formed": "CC(=O)Nc1cc(-c2ccccc2)[n-]n1", "atom": "N", "deprotonation_enthalpy_kj_per_mol": 1419}
{"ion_formed": "CC(=O)[N-]c1cc(-c2ccccc2)[nH]n1", "atom": "N", "deprotonation_enthalpy_kj_per_mol": 1468}
{"ion_formed": "[CH2-]C(=O)Nc1cc(-c2ccccc2)[nH]n1", "atom": "C", "deprotonation_enthalpy_kj_per_mol": 1545}

CC(=O)Nc1cc(C#N)n[nH]1

{"ion_formed": "CC(=O)[N-]c1cc(C#N)n[nH]1", "atom": "N", "deprotonation_enthalpy_kj_per_mol": 1365}
{"ion_formed": "CC(=O)Nc1cc(C#N)n[n-]1", "atom": "N", "deprotonation_enthalpy_kj_per_mol": 1378}
{"ion_formed": "[CH2-]C(=O)Nc1cc(C#N)n[nH]1", "atom": "C", "deprotonation_enthalpy_kj_per_mol": 1461}

CC(=O)Nc1cc(C(=O)O)n[nH]1

{"ion_formed": "CC(=O)[N-]c1cc(C(=O)O)n[nH]1", "atom": "N", "deprotonation_enthalpy_kj_per_mol": 1369}
{"ion_formed": "CC(=O)Nc1cc(C(=O)O)n[n-]1", "atom": "N", "deprotonation_enthalpy_kj_per_mol": 1374}
{"ion_formed": "CC(=O)Nc1cc(C(=O)[O-])n[nH]1", "atom": "O", "deprotonation_enthalpy_kj_per_mol": 1445}
{"ion_formed": "[CH2-]C(=O)Nc1cc(C(=O)O)n[nH]1", "atom": "C", "deprotonation_enthalpy_kj_per_mol": 1462}

CC(=O)Nc1cc(C(N)=O)[nH]n1

{"ion_formed": "CC(=O)Nc1cc(C(N)=O)[n-]n1", "atom": "N", "deprotonation_enthalpy_kj_per_mol": 1398}
{"ion_formed": "CC(=O)Nc1cc(C([NH-])=O)[nH]n1", "atom": "N", "deprotonation_enthalpy_kj_per_mol": 1447}
{"ion_formed": "CC(=O)[N-]c1cc(C(N)=O)[nH]n1", "atom": "N", "deprotonation_enthalpy_kj_per_mol": 1451}
{"ion_formed": "[CH2-]C(=O)Nc1cc(C(N)=O)[nH]n1", "atom": "C", "deprotonation_enthalpy_kj_per_mol": 1530}

CC(=O)Nc1cc(C(N)=O)n[nH]1

{"ion_formed": "CC(=O)[N-]c1cc(C(N)=O)n[nH]1", "atom": "N", "deprotonation_enthalpy_kj_per_mol": 1392}
{"ion_formed": "CC(=O)Nc1cc(C(N)=O)n[n-]1", "atom": "N", "deprotonation_enthalpy_kj_per_mol": 1403}
{"ion_formed": "[CH2-]C(=O)Nc1cc(C(N)=O)n[nH]1", "atom": "C", "deprotonation_enthalpy_kj_per_mol": 1482}
{"ion_formed": "CC(=O)Nc1cc(C([NH-])=O)n[nH]1", "atom": "N", "deprotonation_enthalpy_kj_per_mol": 1521}

CC(=O)Nc1cc(C2CC2)n[nH]1

{"ion_formed": "CC(=O)[N-]c1cc(C2CC2)n[nH]1", "atom": "N", "deprotonation_enthalpy_kj_per_mol": 1416}
{"ion_formed": "CC(=O)Nc1cc(C2CC2)n[n-]1", "atom": "N", "deprotonation_enthalpy_kj_per_mol": 1444}
{"ion_formed": "[CH2-]C(=O)Nc1cc(C2CC2)n[nH]1", "atom": "C", "deprotonation_enthalpy_kj_per_mol": 1505}